Deprotonation enthalpies of NC1CC(CO)CO1 (calculated, isolated molecules, 298.15 K, machine-learned potential, ±0.5 kcal/mol):

{"ion_formed": "NC1CC(C[O-])CO1", "atom": "O", "deprotonation_enthalpy_kcal_per_mol": 362.4}